# Reaction enthalpies from bond strengths, calculated (isolated molecules, 298.15 K, bond dissociation enthalpies in kJ/mol, ±1.9 kJ/mol)

C=CCC(=O)F + hydrogen peroxide (OO) -> water (O) + O=C(F)CC=CO
Broken: H-C in C=CCC(=O)F 466.5, O-O in hydrogen peroxide (OO) 209.5
Formed: H-O in water (O) 496.4, C-O in O=C(F)CC=CO 458.2
ΔH = 676.0 - 954.6 = -278.6 kJ/mol